## Conformers (computed, gas phase, atoms numbered as in the SMILES, hydrogens last, from a machine-learned potential, ±0.004 eV)

### C[C@H]1C[C@H](NN)C[C@H]1[C@@H](N)C(=O)[C@@H]1NCCC[C@@H]1N

conformer: shape | energy above the lowest (eV)
1: C3-C4-N5-N6 75°; C4-N5-N6-H28 29°; C7-C8-C9-N10 61°; C8-C9-N10-H34 -143°; C8-C9-C11-O12 -124°; C11 on C13 equatorial; N19 on C18 axial | 0.000
2: C3-C4-N5-N6 -176°; C4-N5-N6-H28 32°; C7-C8-C9-N10 60°; C8-C9-N10-H34 -161°; C8-C9-C11-O12 -122°; C11 on C13 equatorial; N19 on C18 axial | 0.075
3: C3-C4-N5-N6 172°; C4-N5-N6-H28 -28°; C7-C8-C9-N10 -178°; C8-C9-N10-H34 178°; C8-C9-C11-O12 -68° | 0.145
4: C3-C4-N5-N6 68°; C4-N5-N6-H28 -159°; C7-C8-C9-N10 178°; C8-C9-N10-H34 64°; C8-C9-C11-O12 -66°; C11 on C13 equatorial; N19 on C18 axial | 0.174
5: C3-C4-N5-N6 -174°; C4-N5-N6-H28 32°; C7-C8-C9-N10 -168°; C8-C9-N10-H34 -161°; C8-C9-C11-O12 -34°; C11 on C13 equatorial; N19 on C18 axial | 0.327

### C[C@H]1C[C@H](NN)C[C@@H]1[C@H](N)C(=O)[C@H]1NCCC[C@@H]1N

1: C3-C4-N5-N6 -70°; C4-N5-N6-H28 -89°; C7-C8-C9-N10 170°; C8-C9-N10-H34 -50°; C8-C9-C11-O12 49°; C11 on C13 equatorial; N19 on C18 equatorial | 0.000
2: C3-C4-N5-N6 69°; C4-N5-N6-H28 30°; C7-C8-C9-N10 -66°; C8-C9-N10-H34 134°; C8-C9-C11-O12 -68°; C11 on C13 equatorial; N19 on C18 equatorial; hydrogen bond N14-H···N10 2.11 Å | 0.066
3: C3-C4-N5-N6 -64°; C4-N5-N6-H28 -80°; C7-C8-C9-N10 179°; C8-C9-N10-H34 -169°; C8-C9-C11-O12 -93°; C11 on C13 equatorial; N19 on C18 equatorial | 0.103
4: C3-C4-N5-N6 -43°; C4-N5-N6-H28 -51°; C7-C8-C9-N10 72°; C8-C9-N10-H34 -70°; C8-C9-C11-O12 107°; C11 on C13 equatorial; N19 on C18 equatorial | 0.131
5: C3-C4-N5-N6 -71°; C4-N5-N6-H28 -98°; C7-C8-C9-N10 -66°; C8-C9-N10-H34 52°; C8-C9-C11-O12 -1°; C11 on C13 equatorial; N19 on C18 equatorial; hydrogen bond N14-H···N10 2.21 Å | 0.195